## Computed reaction energies (gas phase, 298.15 K, from a machine-learned potential, ±4 kJ/mol)

reaction: type, heat of reaction (kJ/mol), ΔG (kJ/mol)
CC#CCC(=O)CSC + NO -> CC#CCC(CSC)=NO + O: oxime formation, -46.9, -40.5
CC#CCC(=O)CSC + [H][H] -> CC=CCC(=O)CSC: hydrogenation of the C#C bond to C=C, -164.1, -123.9
CC#CCC(=O)CSC + CO -> CC#CCC(O)(CSC)OC: addition of methanol to the carbonyl group, -49.5, 7.9
CC#CCC(=O)CSC + ClCl -> CC#CCC(=O)CSCCl + Cl: chlorination of a saturated carbon, -113.1, -109.3
NC(=O)c1cnc(Cc2ccccc2)nc1 + ClCl -> NC(=O)c1cnc(Cc2cccc(Cl)c2)nc1 + Cl: chlorination of the aromatic ring, -124.0, -120.7
NC(=O)c1cnc(Cc2ccccc2)nc1 + ClCl -> NC(=O)c1cnc(Cc2ccc(Cl)cc2)nc1 + Cl: chlorination of the aromatic ring, -123.5, -120.7
NC(=O)c1cnc(Cc2ccccc2)nc1 + C -> Cc1cnc(Cc2ccccc2)nc1 + NC=O: exchange of groups with methane, 28.3, 14.6
NC(=O)c1cnc(Cc2ccccc2)nc1 + O[N+](=O)[O-] -> NC(=O)c1cnc(Cc2ccccc2)nc1[N+](=O)[O-] + O: nitration of the aromatic ring with nitric acid, -103.0, -95.4
CC(C)C1CC(Oc2cnnc(S)n2)CO1 + ClCl -> CC(C)C1CC(Oc2nc(S)nnc2Cl)CO1 + Cl: chlorination of the aromatic ring, -110.7, -106.8
CC(C)C1CC(Oc2cnnc(S)n2)CO1 + ClCl -> CC(C)C1CC(Cl)(Oc2cnnc(S)n2)CO1 + Cl: chlorination of a saturated carbon, -115.2, -112.0
CC(C)C1CC(Oc2cnnc(S)n2)CO1 + O[N+](=O)[O-] -> CC(C)C1CC(Oc2nc(S)nnc2[N+](=O)[O-])CO1 + O: nitration of the aromatic ring with nitric acid, -84.5, -77.6
CC(C)C1CC(Oc2cnnc(S)n2)CO1 + C -> CC + CCC1CC(Oc2cnnc(S)n2)CO1: exchange of groups with methane, 18.2, 13.3